## Tautomers (calculated, gas phase, 298.15 K, machine-learned potential, ±0.6 kcal/mol)

tautomer A: tautomer B | ΔH (A to B) (kcal/mol) | ΔG (A to B) (kcal/mol)
O=C(CO)Nc1cccc([N+](=O)[O-])c1: O=CC(O)Nc1cccc([N+](=O)[O-])c1 | 16.7 | 17.2
O=C(CO)Nc1cccc([N+](=O)[O-])c1: O=[N+]([O-])c1cccc(NC(O)=CO)c1 | 23.0 | 23.5
O=C(CO)Nc1cccc([N+](=O)[O-])c1: O=[N+]([O-])c1cccc(N=C(O)CO)c1 | 12.2 | 12.7